Calculated geometry (gas phase, Å, at the energy minimum):

13
C3H6ClO2P
C 1.5905 1.2014 1.2711
O 0.2102 0.7104 -0.5790
C 1.0305 0.1683 0.3469
C -1.5908 -1.3412 -0.7487
H 2.2911 0.7340 1.9531
Cl -2.5885 -0.3894 0.3795
H -1.0593 -2.0876 -0.1676
P -0.3881 -0.3631 -1.7319
H 0.7742 1.6574 1.8280
H -1.3304 0.5792 -2.1927
O 1.2397 -1.0173 0.3968
H 2.0791 1.9850 0.6969
H -2.2581 -1.8370 -1.4526
SMILES: CC(=O)O[P@@H]CCl

15
C3H8NO2P
H -2.3219 -2.2078 -1.0478
C 0.9186 1.6579 0.5291
O 0.2328 -1.0350 0.6331
C -1.6743 -2.1586 -0.1802
H 1.9688 -0.1732 1.7394
H 1.6582 2.2246 1.1001
C -0.6274 -1.1099 -0.3931
P 1.6070 -0.0561 0.3793
H -1.1973 -3.1202 -0.0052
H 0.0724 1.7745 -1.3118
O -0.5456 -0.3874 -1.3580
N 0.6432 2.3595 -0.7147
H -2.2548 -1.9125 0.7066
H 0.0153 1.6186 1.1403
H 1.5050 2.5254 -1.2170
SMILES: CC(=O)O[P@@H]CN

17
C4H6F3O3P
F 1.4466 0.1805 -3.1192
F -0.3734 1.2089 -2.5970
H -1.5736 -1.5958 -1.5263
H -1.5786 0.0304 -0.8009
H 1.2563 0.7788 3.4650
C 0.2127 0.0105 -2.6828
P -0.8079 -1.6659 0.7433
C -1.0113 -0.8923 -0.9076
H 0.1697 -2.5875 0.3175
H 0.5885 2.3007 2.8226
O 0.3552 -0.6605 1.4351
F -0.4687 -0.6833 -3.6022
O -1.2113 0.9248 1.6132
O 0.2676 -0.6222 -1.5024
H 1.8499 1.4046 1.9343
C -0.0899 0.5493 1.8419
C 0.9683 1.3189 2.5655
SMILES: CC(=O)O[P@@H]COC(F)(F)F

15
C3H6NO4P
C -0.1566 0.5331 1.3164
O -0.0806 -0.7399 0.8483
H -1.3004 0.7686 -1.5118
O 1.1183 0.5834 -1.5357
N 0.4188 -0.3097 -1.9920
C -1.0247 -0.2711 -1.6485
C 1.0192 0.8847 2.1657
H 1.1313 0.1557 2.9648
H -0.7142 -2.3836 -0.5240
O 0.8170 -1.2475 -2.6641
O -1.0754 1.2536 1.0258
P -1.3840 -1.2179 -0.0992
H -1.5704 -0.7372 -2.4648
H 1.9150 0.8470 1.5484
H 0.8867 1.8808 2.5708
SMILES: CC(=O)O[P@@H]C[N+](=O)[O-]

15
C4H7O3P
H -3.1085 -0.9956 1.2755
H 3.0558 -1.0248 0.5880
H -2.0581 1.1131 -1.3051
H 3.0732 0.6793 0.0432
H 0.3751 1.8345 0.0909
H 2.1070 0.2171 1.4423
C -1.7217 -0.1024 0.4047
C -1.3259 0.3789 -0.9677
O 0.9042 -1.5138 -0.6822
O -2.9220 -0.7123 0.3714
H -1.3928 -0.4641 -1.6556
C 2.4662 -0.1197 0.4692
C 1.2687 -0.3956 -0.3951
P 0.3670 1.0772 -1.0976
O -1.0882 0.0280 1.4183
SMILES: CC(=O)[P@@H]CC(=O)O

21
C6H13OP
H 2.1011 -1.5378 1.3145
C 0.4194 -0.1900 1.0669
H 0.2443 -1.9459 -0.1792
H 0.9662 0.4288 0.3516
H -0.4153 2.1382 -2.5283
H 0.3323 1.3013 -3.9067
C -0.4075 1.2185 -3.1153
H -1.1795 1.2681 1.3532
H 0.9294 -1.5885 2.6359
C 1.4372 -0.9300 1.9282
P -1.4224 -0.5951 -1.1321
C -0.0572 0.0689 -2.2052
H -1.0815 -1.7471 0.9522
H -1.8479 0.6651 -0.6588
H -0.9959 0.1090 2.6712
C -0.4138 -1.2029 0.2787
C -0.4512 0.7069 1.9374
H -1.4037 1.0879 -3.5366
O 1.0381 -0.4503 -2.2103
H 0.1617 1.4249 2.4820
H 2.0462 -0.2302 2.5008
SMILES: CC(=O)[P@@H]CC(C)C